Calculated conformers (gas phase, atoms numbered as in the SMILES, hydrogens last, ±0.1 kcal/mol)

CS(=O)(=O)[C@@H](Cc1cccs1)C(=O)O

| conformer | shape | energy above the lowest (kcal/mol) |
| --- | --- | --- |
| 1 | C1-S2-C5-C6 -57°; S2-C5-C6-C7 -172°; C5-C6-C7-C8 -96°; S2-C5-C12-O13 -75°; C5-C12-O14-H24 -179° | 0.00 |
| 2 | C1-S2-C5-C6 168°; S2-C5-C6-C7 -170°; C5-C6-C7-C8 -100°; S2-C5-C12-O13 81°; C5-C12-O14-H24 177° | 1.05 |
| 3 | C1-S2-C5-C6 167°; S2-C5-C6-C7 -163°; C5-C6-C7-C8 101°; S2-C5-C12-O13 79°; C5-C12-O14-H24 178° | 1.20 |
| 4 | C1-S2-C5-C6 90°; S2-C5-C6-C7 -67°; C5-C6-C7-C8 106°; S2-C5-C12-O13 114°; C5-C12-O14-H24 178° | 1.78 |
| 5 | C1-S2-C5-C6 -78°; S2-C5-C6-C7 67°; C5-C6-C7-C8 67°; S2-C5-C12-O13 -20°; C5-C12-O14-H24 -180° | 2.12 |

CC(C)(C)CNC(=O)CBr

| conformer | shape | energy above the lowest (kcal/mol) |
| --- | --- | --- |
| 1 | C1-C2-C5-N6 -60°; C2-C5-N6-C7 102°; C5-N6-C7-O8 1°; N6-C7-C9-Br10 6° | 0.00 |
| 2 | C1-C2-C5-N6 58°; C2-C5-N6-C7 105°; C5-N6-C7-O8 -176°; N6-C7-C9-Br10 75° | 4.58 |